Computed proton affinities (gas phase, 298.15 K, from a machine-learned potential, ±0.6 kcal/mol)

**NC(=O)C1CCCC(S(=O)(=O)Nc2cccnn2)SC1**

ion formed: atom, proton affinity (kcal/mol)
NC(=O)C1CCCC(S(=O)(=O)Nc2cccn[nH+]2)SC1: N, 233.6
NC(=O)C1CCCC(S(=O)(=O)Nc2ccc[nH+]n2)SC1: N, 226.9
NC(=[OH+])C1CCCC(S(=O)(=O)Nc2cccnn2)SC1: O, 218.5
NC(=O)C1CCCC(S(=O)(=O)Nc2cccnn2)[SH+]C1: S, 201.6

**ONC1CCCSCC1**

O[NH2+]C1CCCSCC1: N, 220.4
ONC1CCC[SH+]CC1: S, 205.2
[OH2+]NC1CCCSCC1: O, 183.8